## Tautomers (calculated, gas phase, 298.15 K, machine-learned potential, ±0.018 eV)

tautomer A	tautomer B	ΔH (A to B) (eV)	ΔG (A to B) (eV)
CC(=O)NCP(=O)(O)O	CC(O)=NCP(=O)(O)O	0.564	0.586
CC(=O)NCP(=O)(O)O	C=C(O)NCP(=O)(O)O	1.269	1.290
CC(=O)OCP(=O)(O)O	C=C(O)OCP(=O)(O)O	1.182	1.184